Bonds broken and formed, computed (isolated molecules, 298.15 K, bond dissociation enthalpies in kcal/mol, ±0.7 kcal/mol)

N#CCC(=N)OCc1ccc(C(F)(F)F)cc1 + Br (hydrogen bromide) → N#CCBr + N=COCc1ccc(C(F)(F)F)cc1
Broken: C-C in N#CCC(=N)OCc1ccc(C(F)(F)F)cc1 86.1, Br-H in Br (hydrogen bromide) 87.2
Formed: C-Br in N#CCBr 58.0, C-H in N=COCc1ccc(C(F)(F)F)cc1 101.2
ΔH = 173.3 - 159.2 = 14.1 kcal/mol